# Geometry (computed, isolated molecules, Å, at the energy minimum)

43
C14H23N5O
H -0.8724 -2.2243 1.0855
N -1.4768 3.6260 -0.7475
C 4.8724 -1.1984 -0.6946
H -3.0936 2.5924 0.8433
H -1.1594 1.5809 -1.7299
H 0.0896 -1.4977 2.3627
N 3.6150 -0.9225 -0.3077
N -0.2260 -0.2217 0.7731
O 1.4026 -1.5602 -0.2901
H -0.3488 -0.9999 -1.9382
H -3.9273 -0.0937 1.8279
H -0.2215 2.7484 0.7071
C -2.5009 0.5435 0.3419
H -1.5954 -1.8338 -1.0155
H 4.4470 -4.1094 -2.3378
N -0.6588 1.4250 -0.8598
H 2.1004 -3.6187 -1.6246
H 1.4393 0.5154 -0.1874
C -1.9759 -0.8754 2.3523
H -1.7532 -0.0365 3.0133
H -1.9362 1.8835 1.9646
H 6.2554 -2.4845 -1.7021
C 1.1432 -0.3187 0.4393
C -1.1520 0.1645 -0.3043
H -2.0548 -0.5443 -2.1274
C -3.0362 -0.4835 1.3321
N -1.7089 4.7547 0.0995
C 5.2273 -2.3179 -1.4191
C 2.6745 -1.7878 -0.6493
H -0.8444 5.2495 0.2938
C -2.2282 1.9372 0.9178
H -2.3347 -1.6957 2.9758
H -3.2113 0.6436 -0.4831
H -0.7130 3.8234 -1.3879
C -1.0723 2.4872 0.0679
H 1.7456 -0.3452 1.3453
H -3.3475 -1.3782 0.7848
C -1.2930 -0.8676 -1.4163
H 5.6191 -0.4725 -0.4003
C 2.9210 -2.9600 -1.3834
C 4.2170 -3.2190 -1.7696
C -0.7021 -1.2923 1.6410
H -2.3251 5.3843 -0.3932

Structure: C[C@@]12N[C@@H](NN)C[C@@H]1CCCN2COc1ccccn1

43
C14H23N5O
H 1.3131 0.7545 3.4029
H -2.1599 0.6253 2.0086
C -0.8201 -0.0574 -2.8644
C -1.8009 -0.0691 -0.7046
H 2.0934 -2.1859 2.2589
C -0.1560 0.6637 -3.8666
O -1.3330 0.6685 -1.8493
H 0.4966 -1.8986 2.9294
H 0.3150 -3.6578 1.1797
H 0.1222 2.7559 3.1354
N -0.7098 -0.6216 0.0342
H -0.8518 0.7459 3.1719
C 1.0974 -1.8089 2.0214
H 2.7916 0.7617 2.4535
C 1.7063 0.7642 2.3843
H 1.9585 2.3998 0.9517
H -1.4443 -0.8388 2.6979
C -0.2333 0.1622 1.1661
C -1.2288 0.1632 2.3334
H -1.6223 -2.2312 1.0925
H -0.4899 4.0346 1.3962
H 0.4060 5.0002 2.3869
H -2.3524 0.6863 -0.1480
C 1.1504 -0.3729 1.5460
H -2.4671 -0.8602 -1.0397
C 1.1960 2.0042 1.6203
C -0.8277 -2.0451 0.3556
H 0.2756 1.5850 -0.1851
H -1.1097 -2.5509 -0.5661
H 0.6038 -2.0168 -5.7856
H 1.2005 -2.6417 0.0476
C 0.3633 -0.0400 -4.9316
N 0.4405 4.2047 1.7665
N 0.0335 1.5587 0.7985
H -0.6077 -3.1073 -3.9173
N -0.9762 -1.3690 -2.8817
H 0.8845 0.4793 -5.7233
H -0.0681 1.7360 -3.7803
N 0.8750 3.0773 2.5320
H 1.7013 -0.3702 0.5983
C 0.2101 -1.4283 -4.9712
C -0.4632 -2.0348 -3.9298
C 0.4873 -2.6246 0.8749

Structure: C[C@@]12N[C@@H](NN)C[C@H]1CCCN2COc1ccccn1

43
C14H23N5O
H -2.5566 -1.2700 1.8739
C -1.1987 -0.6519 -0.6060
N -1.0981 1.7697 -0.5395
C 4.7035 -2.6595 -2.3832
H 2.1243 -3.7114 -0.4457
C -2.5583 1.9934 -0.5144
C -1.9432 -0.4897 2.3285
H -0.3113 -1.8844 1.9429
H 5.1053 -0.5765 -2.6977
C 2.8165 -3.0676 -0.9666
H -1.1134 -1.5863 -0.0573
C 0.5416 0.0542 2.2305
H 5.5222 -3.0029 -2.9966
H 2.4709 0.5993 0.4154
N 3.4715 -0.8077 -1.4708
C -0.5056 -1.0097 2.5629
H -0.3736 -1.3187 3.6003
H -2.2070 -0.5758 -1.0125
C -0.8831 0.5596 0.2761
C 4.4710 -1.3095 -2.2167
N -2.5338 4.1522 -1.5875
H -2.4170 -0.2274 3.2750
H -2.9821 1.5994 -1.4487
H 3.9904 -4.6234 -1.8394
N 0.4515 0.5538 0.8512
H -1.5420 4.3465 -1.5882
O 1.6599 -1.2230 -0.1124
C -3.1307 1.2247 0.7063
C 2.6749 -1.6740 -0.8676
H -3.7961 3.5609 -0.1957
H -0.5072 -0.6823 -1.4448
C 1.5326 0.2290 0.0073
H -2.7084 3.5670 -2.4023
H -1.4916 1.5705 2.0076
H 1.5378 -0.3641 2.3659
H -3.7573 0.3938 0.3807
C -1.8823 0.7309 1.4250
N -2.8164 3.4159 -0.3971
C 3.8476 -3.5569 -1.7372
H -3.7381 1.8789 1.3320
H -0.6929 2.5326 -0.0016
H 1.3783 0.6517 -0.9825
H 0.4452 0.8887 2.9305

Structure: C[C@@]12N[C@H](NN)C[C@H]1CCCN2COc1ccccn1

28
C14H13N
C 1.9876 -1.7357 1.0580
H -2.6710 -1.8418 -0.6492
H -1.0549 2.3486 -2.6946
H 2.3835 -2.5176 0.4223
H 1.2946 -1.0823 4.3113
N 1.8500 -0.3147 -0.8812
H 1.2727 0.3892 -1.3091
C -2.6367 -0.6344 -2.4245
C 1.8631 -1.9465 2.4217
H 1.1814 2.6757 1.2270
C 1.0230 0.2796 2.6750
H 1.8625 -1.1620 -1.4237
H -1.2776 -0.2967 0.6642
C 1.1083 0.5027 1.2978
C -1.4013 1.4238 -2.2507
C -2.3076 -0.9314 -1.1047
H -3.2502 -1.3150 -2.9974
H -0.3350 3.1199 -0.4768
H 0.6459 1.0782 3.3012
C 0.6975 1.8200 0.7681
C -2.1829 0.5490 -2.9959
C -0.2052 2.0817 -0.1920
C -1.0445 1.1259 -0.9313
C 1.3843 -0.9320 3.2456
H 2.1492 -2.9008 2.8411
C 1.6241 -0.5161 0.4766
H -2.4412 0.7940 -4.0164
C -1.5199 -0.0615 -0.3624

Structure: Nc1ccccc1/C=C\c1ccccc1

20
C5H11NO2Si
C 0.6725 1.7458 -3.1328
O 1.3888 1.1256 -0.9291
C -1.4444 -0.9565 3.4081
O -0.5882 -0.8038 0.7778
H -1.9387 -1.5568 2.6590
H -0.8044 -2.5076 -1.0218
C -0.4359 -0.1537 3.0812
N -0.0344 -0.2797 -1.9419
H -0.6118 -0.4383 -2.7503
C 0.1122 0.0129 1.7024
H -0.3517 1.9056 -3.4658
H -1.7920 -1.0229 4.4282
H 0.0514 0.4496 3.8387
H 1.4447 -1.7821 -0.3835
H 1.1395 2.6969 -2.9034
H 1.1781 -0.2344 1.6928
C 0.7141 0.8665 -1.9120
H 1.2204 1.2641 -3.9422
Si 0.0451 -1.3873 -0.5955
H 0.0346 1.0560 1.3902

Structure: C=CCO[SiH2]NC(C)=O

36
C11H22N2O
H 4.3801 0.0177 0.5227
H -1.5079 -2.3713 -0.1838
H -0.1887 -0.1975 -1.2261
H -2.7500 -2.0762 1.0396
H 3.8197 0.0308 -1.1522
H 3.1466 2.1492 -0.0303
C 0.4328 2.3737 -0.2202
C -1.5970 0.1834 0.8327
H -2.8081 1.8655 0.4089
H 2.3795 1.2352 1.2518
N 1.5250 -1.2340 -0.7554
H -1.3849 3.0570 -0.8312
H 1.0419 -2.1221 -0.7225
H 0.7946 3.2565 -0.7489
C -1.7518 1.6773 0.5990
H -3.2149 -2.1629 -1.9848
H 0.3636 0.2750 1.6912
H -0.1228 -1.3301 1.2131
H 2.4278 -1.3305 1.1847
H -4.4652 -1.8843 -0.7698
C 1.3106 1.1827 -0.6149
C 3.4919 0.0101 -0.1112
H -3.6394 -3.4485 -0.8467
H -2.0709 -0.0401 1.7997
N -0.9808 2.1859 -0.5256
C 2.6911 -1.2596 0.1173
C -3.5114 -2.3726 -0.9590
C -2.4624 -1.8657 0.0015
C 0.5812 -0.1550 -0.4567
H -1.4770 2.1859 1.5367
H 3.2845 -2.1393 -0.1308
C -0.1403 -0.2840 0.8982
H 1.5561 1.2649 -1.6770
O -2.3346 -0.4724 -0.1853
C 2.6140 1.2190 0.1818
H 0.5671 2.5761 0.8537

Structure: CCO[C@@H]1CNC[C@H]2CCCN[C@H]2C1